Conformers (calculated, gas phase, atoms numbered as in the SMILES, hydrogens last, from a machine-learned potential, ±0.1 kcal/mol)

CC#C[C@](O)(CC(C)(C)C)OC:

conformer,shape,energy above the lowest (kcal/mol)
1,C3-C4-O5-H16 24°; C3-C4-C6-C7 -74°; C4-C6-C7-C8 166°; C3-C4-O11-C12 -60°,0.00
2,C3-C4-O5-H16 33°; C3-C4-C6-C7 72°; C4-C6-C7-C8 -167°; C3-C4-O11-C12 -60°,0.66
3,C3-C4-O5-H16 26°; C3-C4-C6-C7 -173°; C4-C6-C7-C8 -166°; C3-C4-O11-C12 -61°,0.71
4,C3-C4-O5-H16 63°; C3-C4-C6-C7 74°; C4-C6-C7-C8 -168°; C3-C4-O11-C12 59°,1.64
5,C3-C4-O5-H16 60°; C3-C4-C6-C7 -180°; C4-C6-C7-C8 -179°; C3-C4-O11-C12 53°,1.72

CC#C[C@](O)(CC(C)C)OC:

conformer,shape,energy above the lowest (kcal/mol)
1,C3-C4-O5-H15 29°; C3-C4-C6-C7 -50°; C4-C6-C7-C8 172°; C3-C4-O10-C11 -61°,0.00
2,C3-C4-O5-H15 33°; C3-C4-C6-C7 76°; C4-C6-C7-C8 174°; C3-C4-O10-C11 -59°,0.33
3,C3-C4-O5-H15 26°; C3-C4-C6-C7 -169°; C4-C6-C7-C8 174°; C3-C4-O10-C11 -60°,0.36
4,C3-C4-O5-H15 50°; C3-C4-C6-C7 43°; C4-C6-C7-C8 -175°; C3-C4-O10-C11 177°,0.54
5,C3-C4-O5-H15 59°; C3-C4-C6-C7 -172°; C4-C6-C7-C8 160°; C3-C4-O10-C11 61°,1.08